Computed isomers (isolated molecules, 298.15 K)

C10H16O2 (±0.2 kcal/mol)

isomer                        enthalpy above the lowest of these (kcal/mol)
CC(=O)[C@@H]1CCC=C[C@H]1CCO   0.0
CC(=O)[C@@H]1CCC=C[C@@H]1CCO  0.9

C13H8ClN3OS (±0.8 kcal/mol)

isomer                          enthalpy above the lowest of these (kcal/mol)
Sc1cc(Cl)cc(Oc2ncnc3ncccc23)c1  0.0
O=C(Nc1cccc2nnsc12)c1ccccc1Cl   1.3

C13H18N2O4 (±0.3 kcal/mol)

isomer                                                   enthalpy above the lowest of these (kcal/mol)
CC(C)(C)[C@@H]1Cc2cc[nH]c2[C@@](C(=O)O)([N+](=O)[O-])C1  0.0
CC(C)(C)[C@@H]1Cc2cc[nH]c2[C@](C(=O)O)([N+](=O)[O-])C1   0.7

C9H14O2 (±0.2 kcal/mol)

isomer                         enthalpy above the lowest of these (kcal/mol)
CC/C=C/[C@@H]1C[C@@H]1OC(C)=O  0.0
CC/C=C/[C@@H]1C[C@H]1OC(C)=O   0.1
CC/C=C\[C@@H]1C[C@H]1OC(C)=O   0.7
CC/C=C\[C@@H]1C[C@@H]1OC(C)=O  0.9

C10H9NO (±0.2 kcal/mol)

isomer                  enthalpy above the lowest of these (kcal/mol)
C/C(=C/O)c1ccc(C#N)cc1  0.0
C/C(=C\O)c1ccc(C#N)cc1  0.1

C12H18 (±0.2 kcal/mol)

isomer                          enthalpy above the lowest of these (kcal/mol)
C#C[C@@H]1CCC=C[C@@H]1C(C)(C)C  0.0
C#C[C@@H]1CCC=C[C@H]1C(C)(C)C   0.0

C7H12O2 (±0.19 kcal/mol)

isomer                    enthalpy above the lowest of these (kcal/mol)
CC[C@@H]1CC[C@@H](O)C1=O  0.0
CC[C@@H]1CC[C@H](O)C1=O   0.6

C8H10OS (±0.2 kcal/mol)

isomer             enthalpy above the lowest of these (kcal/mol)
C=C(S)CO/C=C\C#CC  0.0
C=C(S)CO/C=C/C#CC  0.2